Bonds broken and formed (calculated, isolated molecules, 298.15 K, bond dissociation enthalpies in kcal/mol, machine-learned potential, ±0.6 kcal/mol):

CC(=O)OCCC(C)C1CC1 + chlorine, ClCl -> CC(=O)OCCC(Cl)C1CC1 + chloromethane, CCl; broken C-C in CC(=O)OCCC(C)C1CC1 87.1, Cl-Cl in chlorine, ClCl 57.8; formed C-Cl in CC(=O)OCCC(Cl)C1CC1 84.3, C-Cl in chloromethane, CCl 83.6; ΔH 144.9 - 167.9 = -23.0 kcal/mol